Molecules relaxed and distorted, calculated positions (Å). Atoms in the order of the SMILES, hydrogens last

O=C1C[C@@H](F)CCN1[N+](=O)[O-]

Relaxed:
O1: at (1.104, 2.062, -1.068)
C2: at (0.775, 1.069, -0.481)
C3: at (1.029, 0.865, 0.997)
C4: at (-0.064, 0.114, 1.720)
F5: at (-1.183, 0.942, 1.791)
C6: at (-0.455, -1.138, 0.970)
C7: at (-0.891, -0.796, -0.440)
N8: at (0.189, -0.057, -1.112)
N9: at (0.006, 0.069, -2.520)
O10: at (-1.102, -0.202, -2.943)
O11: at (0.978, 0.386, -3.158)
H12: at (1.961, 0.302, 1.082)
H13: at (1.182, 1.847, 1.434)
H14: at (0.232, -0.105, 2.744)
H15: at (-1.276, -1.636, 1.483)
H16: at (0.398, -1.819, 0.949)
H17: at (-1.807, -0.205, -0.431)
H18: at (-1.076, -1.697, -1.015)

1.300 eV higher:
O1: at (1.036, 2.007, -1.155)
C2: at (0.718, 1.125, -0.460)
C3: at (1.048, 0.802, 1.006)
C4: at (-0.074, 0.143, 1.791)
F5: at (-1.189, 0.982, 1.777)
C6: at (-0.468, -1.149, 0.995)
C7: at (-0.888, -0.831, -0.415)
N8: at (0.193, -0.060, -1.139)
N9: at (0.037, 0.021, -2.511)
O10: at (-1.108, -0.158, -2.960)
O11: at (0.944, 0.345, -3.255)
H12: at (1.922, 0.349, 1.081)
H13: at (1.154, 1.855, 1.419)
H14: at (0.141, -0.031, 2.711)
H15: at (-1.267, -1.627, 1.502)
H16: at (0.415, -1.808, 0.958)
H17: at (-1.816, -0.276, -0.410)
H18: at (-1.073, -1.633, -1.060)

C=C[C@@H]1C[C@H]1O

0.556 eV higher:
C1: at (-1.591, 1.248, -0.950)
C2: at (-1.392, 0.011, -0.496)
C3: at (-0.339, -0.396, 0.459)
C4: at (0.844, 0.488, 0.773)
C5: at (1.023, -0.755, -0.045)
O6: at (1.618, -1.877, 0.537)
H7: at (-0.989, 2.081, -0.613)
H8: at (-2.370, 1.459, -1.668)
H9: at (-2.033, -0.787, -0.853)
H10: at (-0.664, -1.030, 1.273)
H11: at (0.928, 1.442, 0.277)
H12: at (1.286, 0.448, 1.991)
H13: at (1.196, -0.635, -1.108)
H14: at (2.558, -1.704, 0.625)

Relaxed:
C1: at (-1.591, 1.248, -0.950)
C2: at (-1.392, 0.011, -0.496)
C3: at (-0.339, -0.396, 0.459)
C4: at (0.844, 0.488, 0.773)
C5: at (1.023, -0.755, -0.045)
O6: at (1.618, -1.877, 0.537)
H7: at (-0.989, 2.081, -0.613)
H8: at (-2.370, 1.459, -1.668)
H9: at (-2.033, -0.787, -0.853)
H10: at (-0.664, -1.030, 1.273)
H11: at (0.928, 1.442, 0.277)
H12: at (1.212, 0.455, 1.788)
H13: at (1.196, -0.635, -1.108)
H14: at (2.558, -1.704, 0.625)

CO/C(CCC(=O)O)=N/CC=O

2.503 eV higher:
C1: at (-2.236, 0.854, 1.672)
O2: at (-0.759, 0.793, 1.527)
C3: at (-0.428, -0.171, 0.642)
C4: at (1.190, -0.036, 0.489)
C5: at (1.590, 1.290, -0.002)
C6: at (1.246, 1.637, -1.464)
O7: at (0.849, 0.776, -2.197)
O8: at (1.340, 2.967, -1.775)
N9: at (-1.183, -0.845, 0.168)
C10: at (-0.683, -1.880, -0.830)
C11: at (0.044, -3.046, -0.251)
O12: at (0.479, -3.070, 0.916)
H13: at (-2.842, 1.061, 0.789)
H14: at (-2.530, -0.121, 2.150)
H15: at (-2.405, 1.548, 2.408)
H16: at (1.476, -0.174, 1.466)
H17: at (1.512, -0.725, -0.158)
H18: at (2.604, 1.457, 0.083)
H19: at (1.109, 2.221, 0.677)
H20: at (1.080, 2.978, -2.736)
H21: at (-1.525, -2.290, -1.390)
H22: at (0.024, -1.472, -1.593)
H23: at (0.207, -3.925, -0.844)

Relaxed:
C1: at (-2.246, 0.847, 1.708)
O2: at (-0.836, 0.835, 1.498)
C3: at (-0.382, -0.100, 0.636)
C4: at (1.115, 0.006, 0.522)
C5: at (1.558, 1.380, 0.035)
C6: at (1.197, 1.610, -1.406)
O7: at (0.847, 0.761, -2.187)
O8: at (1.331, 2.902, -1.757)
N9: at (-1.194, -0.885, 0.065)
C10: at (-0.685, -1.883, -0.839)
C11: at (0.039, -3.021, -0.165)
O12: at (0.438, -3.005, 0.973)
H13: at (-2.769, 1.036, 0.773)
H14: at (-2.579, -0.109, 2.106)
H15: at (-2.425, 1.646, 2.419)
H16: at (1.531, -0.180, 1.510)
H17: at (1.495, -0.762, -0.145)
H18: at (2.643, 1.480, 0.108)
H19: at (1.126, 2.176, 0.636)
H20: at (1.105, 2.955, -2.694)
H21: at (-1.518, -2.318, -1.394)
H22: at (0.000, -1.471, -1.592)
H23: at (0.209, -3.901, -0.812)